# Enthalpies of homolysis (computed, gas phase, 298.15 K, from a machine-learned potential, ±0.5 kcal/mol)

## CC(CF)CC1CC1

| bond | radicals formed | enthalpy of homolysis (kcal/mol) |
| --- | --- | --- |
| C-C | [CH3] + FC[CH]CC1CC1 | 89.1 |
| C-C | C[CH]CC1CC1 + [CH2]F | 90.5 |
| C-F | [CH2]C(C)CC1CC1 + [F] | 113.3 |
| C-C | C[CH]CF + [CH2]C1CC1 | 85.5 |
| C-C | [CH2]C(C)CF + [CH]1CC1 | 98.2 |
| C-H | [CH2]C(CF)CC1CC1 + [H] | 101.5 |
| C-H | C[C](CF)CC1CC1 + [H] | 97.1 |
| C-H | CC([CH]F)CC1CC1 + [H] | 99.6 |
| C-H | CC([CH]C1CC1)CF + [H] | 96.5 |
| C-H | CC(CF)C[C]1CC1 + [H] | 105.6 |
| C-H | CC(CF)CC1[CH]C1 + [H] | 108.6 |

## CC(CF)CCc1ccccc1

| bond | radicals formed | enthalpy of homolysis (kcal/mol) |
| --- | --- | --- |
| C-C | [CH3] + FC[CH]CCc1ccccc1 | 88.9 |
| C-C | C[CH]CCc1ccccc1 + [CH2]F | 90.6 |
| C-F | [CH2]C(C)CCc1ccccc1 + [F] | 113.1 |
| C-C | C[CH]CF + [CH2]Cc1ccccc1 | 88.9 |
| C-C | [CH2]C(C)CF + [CH2]c1ccccc1 | 77.3 |
| C-C | [CH2]CC(C)CF + [c]1ccccc1 | 102.4 |
| C-H | [CH2]C(CF)CCc1ccccc1 + [H] | 101.7 |
| C-H | C[C](CF)CCc1ccccc1 + [H] | 96.7 |
| C-H | CC([CH]F)CCc1ccccc1 + [H] | 99.7 |
| C-H | CC([CH]Cc1ccccc1)CF + [H] | 99.0 |
| C-H | CC(CF)C[CH]c1ccccc1 + [H] | 87.7 |
| C-H | CC(CF)CCc1[c]cccc1 + [H] | 112.2 |
| C-H | CC(CF)CCc1c[c]ccc1 + [H] | 112.5 |
| C-H | CC(CF)CCc1cc[c]cc1 + [H] | 112.9 |